# Deprotonation enthalpies (calculated, gas phase, 298.15 K, machine-learned potential, ±0.02 eV)

## OB(O)C1CCCC(F)C1

ion formed: atom, deprotonation enthalpy (eV)
[O-]B(O)C1CCCC(F)C1: O, 15.343

## CCc1cccc(NCOC)c1

CCc1cccc([N-]COC)c1: N, 15.650

## CN(C=Cc1ccc(Cl)cc1)CC=O

CN(C=Cc1ccc(Cl)cc1)[CH-]C=O: C, 14.975

## CSc1cccc(NC(C)=O)c1

CSc1cccc([N-]C(C)=O)c1: N, 14.992
[CH2-]C(=O)Nc1cccc(SC)c1: C, 15.803

## C=CCC(=O)c1cccc(C(N)=O)c1

C=C[CH-]C(=O)c1cccc(C(N)=O)c1: C, 14.795
C=CCC(=O)c1cccc(C([NH-])=O)c1: N, 15.060